## Computed electron affinities of radicals (gas phase, 298.15 K, machine-learned potential, ±2 kJ/mol)

radical: anion | electron affinity (kJ/mol)
- COC(=O)C=C[CH]C(C)=O: COC(=O)C=C[CH-]C(C)=O | 235
- [CH2]C(=O)CC=CC(=O)OC: [CH2-]C(=O)CC=CC(=O)OC | 213